## Computed enthalpies of homolysis (gas phase, 298.15 K, ±0.6 kcal/mol)

### CC(C)(C)C1CC(C(F)(F)F)CO1

{"bond": "C-C", "radicals_formed": "methyl radical ([CH3]) + C[C](C)C1CC(C(F)(F)F)CO1", "enthalpy_of_homolysis_kcal_per_mol": 87.4}
{"bond": "C-C", "radicals_formed": "tert-butyl radical (C[C](C)C) + FC(F)(F)C1C[CH]OC1", "enthalpy_of_homolysis_kcal_per_mol": 83.6}
{"bond": "C-C", "radicals_formed": "CC(C)(C)C1C[CH]CO1 + F[C](F)F", "enthalpy_of_homolysis_kcal_per_mol": 98.6}
{"bond": "C-F", "radicals_formed": "CC(C)(C)C1CC([C](F)F)CO1 + fluorine atom ([F])", "enthalpy_of_homolysis_kcal_per_mol": 127.3}
{"bond": "C-H", "radicals_formed": "[CH2]C(C)(C)C1CC(C(F)(F)F)CO1 + hydrogen atom ([H])", "enthalpy_of_homolysis_kcal_per_mol": 101.3}
{"bond": "C-H", "radicals_formed": "CC(C)(C)[C]1CC(C(F)(F)F)CO1 + hydrogen atom ([H])", "enthalpy_of_homolysis_kcal_per_mol": 93.4}
{"bond": "C-H", "radicals_formed": "CC(C)(C)C1[CH]C(C(F)(F)F)CO1 + hydrogen atom ([H])", "enthalpy_of_homolysis_kcal_per_mol": 98.4}
{"bond": "C-H", "radicals_formed": "CC(C)(C)C1C[C](C(F)(F)F)CO1 + hydrogen atom ([H])", "enthalpy_of_homolysis_kcal_per_mol": 98.9}
{"bond": "C-H", "radicals_formed": "CC(C)(C)C1CC(C(F)(F)F)[CH]O1 + hydrogen atom ([H])", "enthalpy_of_homolysis_kcal_per_mol": 93.2}

### C#CCC(=O)Nc1cccc([N+](=O)[O-])c1

{"bond": "C-C", "radicals_formed": "[C]#C + [CH2]C(=O)Nc1cccc([N+](=O)[O-])c1", "enthalpy_of_homolysis_kcal_per_mol": 121.8}
{"bond": "C-C", "radicals_formed": "C#C[CH2] + O=[C]Nc1cccc([N+](=O)[O-])c1", "enthalpy_of_homolysis_kcal_per_mol": 77.9}
{"bond": "C-N", "radicals_formed": "C#CC[C]=O + [NH]c1cccc([N+](=O)[O-])c1", "enthalpy_of_homolysis_kcal_per_mol": 88.1}
{"bond": "C-N", "radicals_formed": "C#CCC([NH])=O + O=[N+]([O-])c1c[c]ccc1", "enthalpy_of_homolysis_kcal_per_mol": 113.7}
{"bond": "C-H", "radicals_formed": "[C]#CCC(=O)Nc1cccc([N+](=O)[O-])c1 + hydrogen atom ([H])", "enthalpy_of_homolysis_kcal_per_mol": 133.8}
{"bond": "C-H", "radicals_formed": "C#C[CH]C(=O)Nc1cccc([N+](=O)[O-])c1 + hydrogen atom ([H])", "enthalpy_of_homolysis_kcal_per_mol": 86.4}
{"bond": "N-H", "radicals_formed": "C#CCC(=O)[N]c1cccc([N+](=O)[O-])c1 + hydrogen atom ([H])", "enthalpy_of_homolysis_kcal_per_mol": 100.9}
{"bond": "C-H", "radicals_formed": "C#CCC(=O)Nc1[c]ccc([N+](=O)[O-])c1 + hydrogen atom ([H])", "enthalpy_of_homolysis_kcal_per_mol": 113.9}
{"bond": "C-H", "radicals_formed": "C#CCC(=O)Nc1c[c]cc([N+](=O)[O-])c1 + hydrogen atom ([H])", "enthalpy_of_homolysis_kcal_per_mol": 113.4}
{"bond": "C-H", "radicals_formed": "C#CCC(=O)Nc1cc[c]c([N+](=O)[O-])c1 + hydrogen atom ([H])", "enthalpy_of_homolysis_kcal_per_mol": 116.3}
{"bond": "C-H", "radicals_formed": "C#CCC(=O)Nc1[c]c([N+](=O)[O-])ccc1 + hydrogen atom ([H])", "enthalpy_of_homolysis_kcal_per_mol": 116.2}
{"bond": "C-N", "radicals_formed": "C#CCC(=O)Nc1c[c]ccc1 + O=[N+][O-]", "enthalpy_of_homolysis_kcal_per_mol": 73.5}

### O=[N+]([O-])C1CCC(Cl)O1

{"bond": "C-Cl", "radicals_formed": "O=[N+]([O-])C1CC[CH]O1 + chlorine atom ([Cl])", "enthalpy_of_homolysis_kcal_per_mol": 83.4}
{"bond": "C-H", "radicals_formed": "O=[N+]([O-])[C]1CCC(Cl)O1 + hydrogen atom ([H])", "enthalpy_of_homolysis_kcal_per_mol": 94.2}
{"bond": "C-H", "radicals_formed": "O=[N+]([O-])C1[CH]CC(Cl)O1 + hydrogen atom ([H])", "enthalpy_of_homolysis_kcal_per_mol": 100.8}
{"bond": "C-H", "radicals_formed": "O=[N+]([O-])C1C[CH]C(Cl)O1 + hydrogen atom ([H])", "enthalpy_of_homolysis_kcal_per_mol": 100.0}
{"bond": "C-H", "radicals_formed": "O=[N+]([O-])C1CC[C](Cl)O1 + hydrogen atom ([H])", "enthalpy_of_homolysis_kcal_per_mol": 97.8}
{"bond": "C-N", "radicals_formed": "O=[N+][O-] + ClC1CC[CH]O1", "enthalpy_of_homolysis_kcal_per_mol": 59.3}

### CS(=O)(=O)OC=CCCc1ccccc1

{"bond": "C-S", "radicals_formed": "methyl radical ([CH3]) + O=[S](=O)OC=CCCc1ccccc1", "enthalpy_of_homolysis_kcal_per_mol": 78.5}
{"bond": "O-S", "radicals_formed": "C[S](=O)=O + [O]C=CCCc1ccccc1", "enthalpy_of_homolysis_kcal_per_mol": 57.5}
{"bond": "C-O", "radicals_formed": "CS([O])(=O)=O + [CH]=CCCc1ccccc1", "enthalpy_of_homolysis_kcal_per_mol": 102.3}
{"bond": "C-C", "radicals_formed": "[CH]=COS(C)(=O)=O + [CH2]Cc1ccccc1", "enthalpy_of_homolysis_kcal_per_mol": 108.2}
{"bond": "C-C", "radicals_formed": "[CH2]C=COS(C)(=O)=O + benzyl radical ([CH2]c1ccccc1)", "enthalpy_of_homolysis_kcal_per_mol": 66.2}
{"bond": "C-C", "radicals_formed": "[CH2]CC=COS(C)(=O)=O + phenyl radical ([c]1ccccc1)", "enthalpy_of_homolysis_kcal_per_mol": 105.9}
{"bond": "C-H", "radicals_formed": "[CH2]S(=O)(=O)OC=CCCc1ccccc1 + hydrogen atom ([H])", "enthalpy_of_homolysis_kcal_per_mol": 104.9}
{"bond": "C-H", "radicals_formed": "CS(=O)(=O)O[C]=CCCc1ccccc1 + hydrogen atom ([H])", "enthalpy_of_homolysis_kcal_per_mol": 113.0}
{"bond": "C-H", "radicals_formed": "CS(=O)(=O)OC=[C]CCc1ccccc1 + hydrogen atom ([H])", "enthalpy_of_homolysis_kcal_per_mol": 111.3}
{"bond": "C-H", "radicals_formed": "CS(=O)(=O)OC=C[CH]Cc1ccccc1 + hydrogen atom ([H])", "enthalpy_of_homolysis_kcal_per_mol": 87.7}
{"bond": "C-H", "radicals_formed": "CS(=O)(=O)OC=CC[CH]c1ccccc1 + hydrogen atom ([H])", "enthalpy_of_homolysis_kcal_per_mol": 90.6}
{"bond": "C-H", "radicals_formed": "CS(=O)(=O)OC=CCCc1[c]cccc1 + hydrogen atom ([H])", "enthalpy_of_homolysis_kcal_per_mol": 112.7}
{"bond": "C-H", "radicals_formed": "CS(=O)(=O)OC=CCCc1c[c]ccc1 + hydrogen atom ([H])", "enthalpy_of_homolysis_kcal_per_mol": 112.6}
{"bond": "C-H", "radicals_formed": "CS(=O)(=O)OC=CCCc1cc[c]cc1 + hydrogen atom ([H])", "enthalpy_of_homolysis_kcal_per_mol": 113.1}